**Reaction energies (calculated, gas phase, 298.15 K, ±0.03 eV)**

reaction: type | heat of reaction (eV) | Gibbs energy of reaction (eV) | log10 K
CS(=O)(=O)C(=O)C(=O)C(=O)O + methane, C ⇌ CC(=O)C(=O)S(C)(=O)=O + formic acid, O=CO: exchange of groups with methane | -0.156 | -0.248 | 4.2
CNc1cn[nH]c1 + nitric acid, O[N+](=O)[O-] ⇌ CNc1cn[nH]c1[N+](=O)[O-] + water, O: nitration of the aromatic ring with nitric acid | -1.395 | -1.334 | 22.6
CC(=O)OCN=CCBr + chlorine, ClCl ⇌ O=C(CCl)OCN=CCBr + hydrogen chloride, Cl: chlorination of a saturated carbon | -0.978 | -0.922 | 15.6
CC(C)(C)CSCC(N)=O + water, O ⇌ CC(C)(C)CSCC(=O)O + ammonia, N: hydrolysis of the C(=O)-N bond | 0.134 | 0.139 | -2.3
C=CCCC(C)N(C)C + hydrogen bromide, Br ⇌ CC(Br)CCC(C)N(C)C: addition of hydrogen bromide to the C=C bond | -0.871 | -0.389 | 6.6
COC1C=N1 + chlorine, ClCl ⇌ ClCOC1C=N1 + hydrogen chloride, Cl: chlorination of a saturated carbon | -1.354 | -1.331 | 22.5